# Calculated isomers (isolated molecules, 298.15 K)

## C13H15ClO (±0.011 eV)

| isomer | relative enthalpy (eV) |
| --- | --- |
| COc1ccc(/C=C(/CCl)C2CC2)cc1 | 0.012 |
| COc1ccc(/C=C(\CCl)C2CC2)cc1 | 0.000 |

## C5H11BClNO3 (±0.009 eV)

| isomer | relative enthalpy (eV) |
| --- | --- |
| CO/C(CCCl)=N\CB(O)O | 0.153 |
| CO/C(CCCl)=N/CB(O)O | 0.000 |

## C11H15ClN8O2 (±0.014 eV)

| isomer | relative enthalpy (eV) |
| --- | --- |
| N[C@]12C[C@](Cl)(Nc3nccnn3)N[C@H]3[C@@H]([N+](=O)[O-])CN[C@]31C2 | 1.303 |
| N[C@]12C[C@](Cl)(Nc3nccnn3)N[C@H]3[C@@H]([N+](=O)[O-])CN[C@@]31C2 | 0.066 |
| N[C@]12C[C@](Cl)(Nc3nccnn3)N[C@H]3[C@H]([N+](=O)[O-])CN[C@@]31C2 | 0.000 |

## C12H16N4OS (±0.03 eV)

| isomer | relative enthalpy (eV) |
| --- | --- |
| C#C[C@H](c1nccc(S)n1)[C@@H]1CC[C@@H](NO)CN1 | 3.210 |
| CC(C)(C)c1[nH]ncc1Sc1noc2c1NCC2 | 2.385 |
| COCC(C)(C)c1sncc1Cc1cncnn1 | 1.732 |
| COc1cscc1CCc1c(N)cnnc1CN | 1.276 |
| CCc1ncnc2cccc(N(N)[C@H](S)CO)c12 | 0.952 |
| O=C(N[C@]12NCC[C@H]1CCCS2)c1cccnn1 | 0.360 |
| CC(C)(C)c1cc[nH]c1NC(=O)Cc1csnn1 | 0.150 |
| O=C(N[C@H]1CCSC1)[C@H]1CCCc2ncnnc21 | 0.000 |

## C9H6N8 (±0.03 eV)

| isomer | relative enthalpy (eV) |
| --- | --- |
| c1cc(/N=N/c2nn[nH]n2)c2nnccc2c1 | 1.781 |
| C(=C\c1ncnc2nnncc12)/c1c[nH]nn1 | 1.226 |
| C(=N\c1nn[nH]n1)/c1nccc2nccnc12 | 0.000 |

## C12H14O (±0.02 eV)

| isomer | relative enthalpy (eV) |
| --- | --- |
| C=Cc1cc(C2CC2)oc1C1CC1 | 3.163 |
| C#Cc1cc(C=C)oc1C(C)(C)C | 2.881 |
| c1cc([C@H]2CO2)ccc1C1CCC1 | 2.411 |
| C=CCc1ccc(CC(C)=O)cc1 | 0.993 |
| C=C(C)c1ccc(CC(C)=O)cc1 | 0.809 |
| CC(=O)c1ccc2c(c1)CCCC2 | 0.000 |

## C11H11NO4S (±0.03 eV)

| isomer | relative enthalpy (eV) |
| --- | --- |
| C[S@](=O)[C@@H](C=O)/C=C/c1ccc([N+](=O)[O-])cc1 | 4.483 |
| C#CCNS(=O)(=O)c1cccc(OC(C)=O)c1 | 2.232 |
| CC(=O)Oc1cccc2cc(S(C)(=O)=O)[nH]c12 | 0.275 |
| COC(=O)c1cc2cccc(S(C)(=O)=O)c2[nH]1 | 0.000 |

## C11H13NO2 (±0.01 eV)

| isomer | relative enthalpy (eV) |
| --- | --- |
| CC(=O)Oc1cccc(/C=C\CN)c1 | 0.045 |
| CC(=O)Oc1cccc(/C=C/CN)c1 | 0.000 |